Bond lengths and angles of COC(=O)c1cc(OC)c2c3c(cnc2n1)C[C@@H](OC)N3 (computed, isolated molecules, atoms numbered as in the SMILES, hydrogens last):

bond     length (Å)
C1-O2    1.431
O2-C3    1.327
C3=O4    1.210
C3-C5    1.504
C5:C6    1.414
C6:C7    1.369
C7-O8    1.353
O8-C9    1.423
C7:C10   1.420
C10:C11  1.411
C11:C12  1.383
C12:C13  1.392
C13:N14  1.324
N14:C15  1.353
C15:N16  1.363
C12-C17  1.503
C17-C18  1.546
C18-O19  1.410
O19-C20  1.417
C18-N21  1.454
N16:C5   1.308
C15:C10  1.426
N21-C11  1.373
C1-H22   1.087
C1-H23   1.083
C1-H24   1.087
C6-H25   1.077
C9-H26   1.084
C9-H27   1.089
C9-H28   1.090
C13-H29  1.084
C17-H30  1.091
C17-H31  1.089
C18-H32  1.086
C20-H33  1.092
C20-H34  1.085
C20-H35  1.092
N21-H36  1.004

angle       value (degrees)
C1-O2-C3    114.2
O2-C3-O4    124.3
O2-C3-C5    113.3
O4-C3-C5    122.5
C3-C5-C6    115.8
C3-C5-N16   118.2
C6-C5-N16   126.0
C5-C6-C7    117.4
C6-C7-O8    124.7
C6-C7-C10   119.2
O8-C7-C10   116.1
C7-O8-C9    116.5
C7-C10-C11  125.0
C7-C10-C15  118.5